**Enthalpies of homolysis (calculated, gas phase, 298.15 K, some bonds left out, ±1.8 kJ/mol)**

**CC=CCCO**

| bond | radicals formed | enthalpy of homolysis (kJ/mol) |
| --- | --- | --- |
| C-C | [CH3] (methyl radical) + [CH]=CCCO | 426.2 |
| C-C | [CH]=CC + [CH2]CO | 427.9 |
| C-C | [CH2]C=CC + [CH2]O | 305.4 |
| C-O | [CH2]CC=CC + [OH] (hydroxyl radical) | 400.0 |
| C-H | [CH2]C=CCCO + [H] (hydrogen atom) | 367.0 |
| C-H | C[C]=CCCO + [H] (hydrogen atom) | 453.4 |
| C-H | CC=[C]CCO + [H] (hydrogen atom) | 453.9 |
| C-H | CC=C[CH]CO + [H] (hydrogen atom) | 366.3 |
| C-H | CC=CC[CH]O + [H] (hydrogen atom) | 396.6 |
| O-H | CC=CCC[O] + [H] (hydrogen atom) | 444.5 |

**CC=COO**

| bond | radicals formed | enthalpy of homolysis (kJ/mol) |
| --- | --- | --- |
| C-C | [CH3] (methyl radical) + [CH]=COO | 431.5 |
| C-O | [CH]=CC + [O]O | 342.3 |
| O-O | CC=C[O] + [OH] (hydroxyl radical) | 72.9 |
| C-H | [CH2]C=COO + [H] (hydrogen atom) | 360.7 |
| C-H | C[C]=COO + [H] (hydrogen atom) | 463.1 |
| O-H | CC=CO[O] + [H] (hydrogen atom) | 357.9 |

**CC=COS(=O)(=O)O**

| bond | radicals formed | enthalpy of homolysis (kJ/mol) |
| --- | --- | --- |
| C-C | [CH3] (methyl radical) + [CH]=COS(=O)(=O)O | 440.6 |
| C-O | [CH]=CC + [O]S(=O)(=O)O | 422.3 |
| O-S | CC=C[O] + O=[S](=O)O | 237.3 |
| O-S | CC=CO[S](=O)=O + [OH] (hydroxyl radical) | 385.8 |
| C-H | [CH2]C=COS(=O)(=O)O + [H] (hydrogen atom) | 365.3 |
| C-H | C[C]=COS(=O)(=O)O + [H] (hydrogen atom) | 465.0 |
| C-H | CC=[C]OS(=O)(=O)O + [H] (hydrogen atom) | 476.4 |
| O-H | CC=COS([O])(=O)=O + [H] (hydrogen atom) | 457.4 |